# Conformers of O=C(C[C@H]1[C@H](CO)[C@@H](NO)OC[C@H]1F)c1nccnc1[N+](=O)[O-] (calculated, isolated molecules, atoms numbered as in the SMILES, hydrogens last, from a machine-learned potential, ±0.1 kcal/mol)

conformer: shape | relative energy (kcal/mol)
- 1: O1-C2-C3-C4 29°; C2-C3-C4-C5 82°; C4-C5-C6-O7 73°; C5-C6-O7-H30 -164°; C5-C8-N9-O10 -166°; C3 on C4 equatorial; C6 on C5 equatorial; N9 on C8 equatorial; F14 on C13 axial; hydrogen bond O7-H···O22 2.02 Å | 0.00
- 2: O1-C2-C3-C4 -103°; C2-C3-C4-C5 -89°; C4-C5-C6-O7 -49°; C5-C6-O7-H30 -162°; C5-C8-N9-O10 -179°; C3 on C4 equatorial; C6 on C5 equatorial; N9 on C8 equatorial; F14 on C13 axial; hydrogen bond O10-H···O11 2.18 Å | 3.47
- 3: O1-C2-C3-C4 -11°; C2-C3-C4-C5 165°; C4-C5-C6-O7 78°; C5-C6-O7-H30 66°; C5-C8-N9-O10 58°; C3 on C4 equatorial; C6 on C5 equatorial; N9 on C8 equatorial; F14 on C13 axial | 3.54
- 4: O1-C2-C3-C4 -34°; C2-C3-C4-C5 -178°; C4-C5-C6-O7 -177°; C5-C6-O7-H30 179°; C5-C8-N9-O10 -161°; hydrogen bond N9-H···O7 2.18 Å | 4.20
- 5: O1-C2-C3-C4 112°; C2-C3-C4-C5 176°; C4-C5-C6-O7 176°; C5-C6-O7-H30 37°; C5-C8-N9-O10 -180°; hydrogen bond O10-H···O11 2.21 Å | 4.51